Reaction energies, computed (gas phase, 298.15 K, from a machine-learned potential, ±3 kJ/mol)

reaction: type; heat of reaction (kJ/mol); Gibbs energy of reaction (kJ/mol)
O=C(O)C1C=CCC(Br)C1 ⇌ O=C(O)C1C=CCC=C1 + Br: reverse of the addition of hydrogen bromide to the C=C bond; 73.0; 25.7
O=C(O)C1C=CCC(Br)C1Br ⇌ O=C(O)C1C=CCC=C1 + BrBr: reverse of the addition of bromine to the C=C bond; 118.8; 68.1
O=C(O)C1C=CCCC1Br ⇌ O=C(O)C1C=CCC=C1 + Br: reverse of the addition of hydrogen bromide to the C=C bond; 68.9; 22.1
C1=CCC=CC1 + O=C=O ⇌ O=C(O)C1C=CCC=C1: reverse of the loss of carbon dioxide; 30.5; 71.1
O=C(O)C1C=CCC(Cl)C1 ⇌ O=C(O)C1C=CCC=C1 + Cl: reverse of the addition of hydrogen chloride to the C=C bond; 65.3; 18.2
O=C(O)C1C=CCCC1Cl ⇌ O=C(O)C1C=CCC=C1 + Cl: reverse of the addition of hydrogen chloride to the C=C bond; 62.1; 14.5
O=C(O)C1C=CCCC1O ⇌ O=C(O)C1C=CCC=C1 + O: reverse of the addition of water to the C=C bond; 50.3; -0.4
O=C(O)C1C=CCC(O)C1 ⇌ O=C(O)C1C=CCC=C1 + O: reverse of the addition of water to the C=C bond; 40.5; -8.0
O=C(O)CC1C=CCC(Cl)C1 ⇌ O=C(O)CC1C=CCC=C1 + Cl: reverse of the addition of hydrogen chloride to the C=C bond; 61.2; 14.9
O=C(O)CC1C=CCC(Br)C1Br ⇌ O=C(O)CC1C=CCC=C1 + BrBr: reverse of the addition of bromine to the C=C bond; 120.7; 68.7
O=C(O)CC1C=CC(Cl)C=C1 + Cl ⇌ O=C(O)CC1C=CCC=C1 + ClCl: reverse of the chlorination of a saturated carbon; 126.2; 122.8
O=C(O)CC1C=CCCC1Br ⇌ O=C(O)CC1C=CCC=C1 + Br: reverse of the addition of hydrogen bromide to the C=C bond; 70.0; 21.0
O=C(O)CC1C=CCCC1O ⇌ O=C(O)CC1C=CCC=C1 + O: reverse of the addition of water to the C=C bond; 40.6; -9.4
CC(=O)O + CC1C=CCC=C1 ⇌ O=C(O)CC1C=CCC=C1 + C: reverse of the exchange of groups with methane; -10.7; 0.2
O=C(O)CC1C=CCCC1Cl ⇌ O=C(O)CC1C=CCC=C1 + Cl: reverse of the addition of hydrogen chloride to the C=C bond; 62.2; 15.4
CC1C=CCC=C1 + O=C=O ⇌ O=C(O)CC1C=CCC=C1: reverse of the loss of carbon dioxide; 27.3; 71.7
O=CC1C=CC(C2CCC2)CC1Cl ⇌ O=CC1C=CC(C2CCC2)C=C1 + Cl: reverse of the addition of hydrogen chloride to the C=C bond; 59.9; 12.4
O=CC1C=CC(C2CCC2)CC1O ⇌ O=CC1C=CC(C2CCC2)C=C1 + O: reverse of the addition of water to the C=C bond; 41.5; -9.3
O=CC1C=CC(Cl)(C2CCC2)C=C1 + Cl ⇌ O=CC1C=CC(C2CCC2)C=C1 + ClCl: reverse of the chlorination of a saturated carbon; 133.4; 129.9
O=CC1C=CC(C2CCC2)C(O)C1 ⇌ O=CC1C=CC(C2CCC2)C=C1 + O: reverse of the addition of water to the C=C bond; 41.5; -9.3
O=CC1C=CC(C2CCC2Cl)C=C1 + Cl ⇌ O=CC1C=CC(C2CCC2)C=C1 + ClCl: reverse of the chlorination of a saturated carbon; 134.9; 131.8
O=CC1C=CC(C2CCC2)CC1 ⇌ O=CC1C=CC(C2CCC2)C=C1 + [H][H]: reverse of the hydrogenation of the C=C bond; 115.0; 76.4
O=CC1C=CC(C2CCC2)C(Br)C1 ⇌ O=CC1C=CC(C2CCC2)C=C1 + Br: reverse of the addition of hydrogen bromide to the C=C bond; 69.2; 21.1
O=CC1C=CC(C2CCC2)C(Cl)C1 ⇌ O=CC1C=CC(C2CCC2)C=C1 + Cl: reverse of the addition of hydrogen chloride to the C=C bond; 58.0; 10.4